**Electron affinities of radicals, computed (gas phase, 298.15 K, ±0.019 eV)**

| radical | anion | electron affinity (eV) |
| --- | --- | --- |
| [CH2]C(=O)NC1CO1 | [CH2-]C(=O)NC1CO1 | 1.849 |
| CC(=O)[N]C1CO1 | CC(=O)[N-]C1CO1 | 2.920 |